# Conformers, computed (isolated molecules, atoms numbered as in the SMILES, hydrogens last, ±0.1 kcal/mol)

## CP(C)[C@H]1C[C@H]1/C=C\CCO

{"conformer": "1", "shape": "C1-P2-C4-C5 98°; C5-C6-C7-C8 -149°; C7-C8-C9-C10 -94°; C8-C9-C10-O11 64°; C9-C10-O11-H28 -52°", "energy_above_the_lowest_kcal_per_mol": 0.00}
{"conformer": "2", "shape": "C1-P2-C4-C5 99°; C5-C6-C7-C8 -153°; C7-C8-C9-C10 97°; C8-C9-C10-O11 -62°; C9-C10-O11-H28 54°", "energy_above_the_lowest_kcal_per_mol": 0.07}
{"conformer": "3", "shape": "C1-P2-C4-C5 92°; C5-C6-C7-C8 -33°; C7-C8-C9-C10 107°; C8-C9-C10-O11 -68°; C9-C10-O11-H28 61°", "energy_above_the_lowest_kcal_per_mol": 0.23}
{"conformer": "4", "shape": "C1-P2-C4-C5 101°; C5-C6-C7-C8 -153°; C7-C8-C9-C10 -84°; C8-C9-C10-O11 179°; C9-C10-O11-H28 64°", "energy_above_the_lowest_kcal_per_mol": 1.89}
{"conformer": "5", "shape": "C1-P2-C4-C5 100°; C5-C6-C7-C8 -152°; C7-C8-C9-C10 -102°; C8-C9-C10-O11 -174°; C9-C10-O11-H28 -63°", "energy_above_the_lowest_kcal_per_mol": 2.07}

## CP(C)[C@H]1C[C@@H]1/C=C\CCO

{"conformer": "1", "shape": "C1-P2-C4-C5 -162°; C5-C6-C7-C8 154°; C7-C8-C9-C10 96°; C8-C9-C10-O11 -61°; C9-C10-O11-H28 51°", "energy_above_the_lowest_kcal_per_mol": 0.00}
{"conformer": "2", "shape": "C1-P2-C4-C5 -161°; C5-C6-C7-C8 150°; C7-C8-C9-C10 -98°; C8-C9-C10-O11 63°; C9-C10-O11-H28 -52°", "energy_above_the_lowest_kcal_per_mol": 0.93}
{"conformer": "3", "shape": "C1-P2-C4-C5 -162°; C5-C6-C7-C8 -121°; C7-C8-C9-C10 -97°; C8-C9-C10-O11 63°; C9-C10-O11-H28 -54°", "energy_above_the_lowest_kcal_per_mol": 2.59}
{"conformer": "4", "shape": "C1-P2-C4-C5 98°; C5-C6-C7-C8 151°; C7-C8-C9-C10 101°; C8-C9-C10-O11 177°; C9-C10-O11-H28 -179°", "energy_above_the_lowest_kcal_per_mol": 2.61}
{"conformer": "5", "shape": "C1-P2-C4-C5 -164°; C5-C6-C7-C8 60°; C7-C8-C9-C10 106°; C8-C9-C10-O11 -63°; C9-C10-O11-H28 52°", "energy_above_the_lowest_kcal_per_mol": 3.39}

## CP(C)[C@H]1C[C@H]1/C=C/OC(F)(F)F

{"conformer": "1", "shape": "C1-P2-C4-C5 -162°; C5-C6-C7-C8 -148°; C7-C8-O9-C10 151°; C8-O9-C10-F11 -180°", "energy_above_the_lowest_kcal_per_mol": 0.00}
{"conformer": "2", "shape": "C1-P2-C4-C5 -163°; C5-C6-C7-C8 -27°; C7-C8-O9-C10 171°; C8-O9-C10-F11 -61°", "energy_above_the_lowest_kcal_per_mol": 1.20}
{"conformer": "3", "shape": "C1-P2-C4-C5 96°; C5-C6-C7-C8 -28°; C7-C8-O9-C10 164°; C8-O9-C10-F11 180°", "energy_above_the_lowest_kcal_per_mol": 1.22}
{"conformer": "4", "shape": "C1-P2-C4-C5 100°; C5-C6-C7-C8 -28°; C7-C8-O9-C10 -2°; C8-O9-C10-F11 -59°", "energy_above_the_lowest_kcal_per_mol": 2.32}
{"conformer": "5", "shape": "C1-P2-C4-C5 103°; C5-C6-C7-C8 -31°; C7-C8-O9-C10 -168°; C8-O9-C10-F11 -62°", "energy_above_the_lowest_kcal_per_mol": 3.20}